Tautomeric equilibria (calculated, gas phase, 298.15 K, ±0.4 kcal/mol):

tautomer A: tautomer B; ΔH (A to B) (kcal/mol); ΔG (A to B) (kcal/mol); B at equilibrium (%)
C=CCCC(C)NC(C)=O: C=CCCC(C)NC(=C)O; 24.7; 25.2; <1
C=CCCC(C)NC(C)=O: C=CCCC(C)N=C(C)O; 11.3; 12.0; <1
CC(=O)C(C)CCC#N: CC(O)=C(C)CCC#N; 11.8; 11.4; <1
CC(=O)C(C)CCC#N: C=C(O)C(C)CCC#N; 11.3; 11.8; <1